**Computed conformers (isolated molecules, atoms numbered as in the SMILES, hydrogens last, from a machine-learned potential, ±0.4 kJ/mol)**

N#CC/C=C/C=N\CCl

conformer,shape,energy above the lowest (kJ/mol)
1,C2-C3-C4-C5 4°; C4-C5-C6-N7 -179°; C6-N7-C8-Cl9 73°,0.0
2,C2-C3-C4-C5 123°; C4-C5-C6-N7 178°; C6-N7-C8-Cl9 73°,2.9
3,C2-C3-C4-C5 -127°; C4-C5-C6-N7 177°; C6-N7-C8-Cl9 72°,3.9
4,C2-C3-C4-C5 0°; C4-C5-C6-N7 180°; C6-N7-C8-Cl9 -180°,4.1
5,C2-C3-C4-C5 -122°; C4-C5-C6-N7 -179°; C6-N7-C8-Cl9 -179°,9.9

16
N#CC/C=C/C=N\CCl conformer 1, 0.0 kJ/mol
N -3.135 0.955 -0.340
C -2.587 0.021 -0.744
C -1.863 -1.143 -1.250
C -0.403 -1.131 -0.898
C 0.203 -0.216 -0.135
C 1.637 -0.320 0.129
N 2.374 0.448 0.836
C 1.758 1.598 1.456
Cl 0.728 1.131 2.848
H -1.984 -1.179 -2.334
H -2.334 -2.045 -0.856
H 0.174 -1.951 -1.308
H -0.366 0.596 0.298
H 2.140 -1.164 -0.340
H 2.531 2.238 1.864
H 1.126 2.164 0.773

16
N#CC/C=C/C=N\CCl conformer 2, 2.9 kJ/mol
N -0.683 4.284 -0.354
C -0.900 3.256 0.128
C -1.171 1.940 0.713
C -0.948 0.837 -0.281
C -0.100 -0.177 -0.079
C 0.046 -1.229 -1.084
N 0.825 -2.241 -1.067
C 1.732 -2.389 0.044
Cl 0.887 -2.873 1.554
H -2.208 1.935 1.054
H -0.535 1.804 1.586
H -1.523 0.885 -1.199
H 0.472 -0.233 0.838
H -0.597 -1.134 -1.957
H 2.277 -1.474 0.270
H 2.427 -3.191 -0.167

16
N#CC/C=C/C=N\CCl conformer 3, 3.9 kJ/mol
N -3.152 2.748 1.352
C -2.159 2.173 1.490
C -0.889 1.457 1.642
C -0.221 1.226 0.318
C 0.188 0.023 -0.100
C 0.859 -0.121 -1.391
N 1.351 -1.176 -1.918
C 1.295 -2.407 -1.167
Cl -0.371 -3.072 -1.073
H -1.075 0.512 2.149
H -0.247 2.059 2.288
H -0.068 2.096 -0.309
H 0.014 -0.853 0.510
H 0.951 0.792 -1.975
H 1.645 -2.293 -0.142
H 1.880 -3.162 -1.676

16
N#CC/C=C/C=N\CCl conformer 4, 4.1 kJ/mol
N -1.275 2.842 1.086
C -1.790 1.817 0.946
C -2.399 0.502 0.756
C -1.429 -0.522 0.239
C -0.141 -0.299 -0.037
C 0.711 -1.375 -0.543
N 1.947 -1.315 -0.854
C 2.621 -0.052 -0.701
Cl 4.323 -0.206 -1.201
H -3.237 0.603 0.066
H -2.819 0.172 1.708
H -1.845 -1.512 0.087
H 0.280 0.688 0.113
H 0.230 -2.344 -0.668
H 2.637 0.280 0.335
H 2.188 0.722 -1.332

N#CC/C=C\C=N/CCl

conformer,shape,energy above the lowest (kJ/mol)
1,C2-C3-C4-C5 127°; C4-C5-C6-N7 -179°; C6-N7-C8-Cl9 -73°,0.0
2,C2-C3-C4-C5 130°; C4-C5-C6-N7 175°; C6-N7-C8-Cl9 74°,0.8
3,C2-C3-C4-C5 126°; C4-C5-C6-N7 178°; C6-N7-C8-Cl9 180°,5.4

16
N#CC/C=C\C=N/CCl conformer 1, 0.0 kJ/mol
N -0.731 -2.986 3.058
C -0.719 -2.592 1.972
C -0.717 -2.071 0.603
C -1.083 -0.612 0.582
C -0.384 0.381 0.016
C 0.898 0.214 -0.665
N 1.622 1.121 -1.205
C 1.183 2.494 -1.129
Cl -0.202 2.817 -2.222
H 0.257 -2.265 0.162
H -1.452 -2.640 0.031
H -2.018 -0.370 1.071
H -0.806 1.375 0.059
H 1.301 -0.791 -0.733
H 1.981 3.139 -1.471
H 0.870 2.786 -0.128

16
N#CC/C=C\C=N/CCl conformer 2, 0.8 kJ/mol
N -4.351 0.435 0.203
C -3.357 -0.143 0.093
C -2.093 -0.865 -0.068
C -1.089 -0.038 -0.824
C 0.176 0.214 -0.460
C 0.797 -0.262 0.776
N 2.017 -0.134 1.139
C 2.943 0.512 0.239
Cl 2.691 2.287 0.178
H -1.737 -1.161 0.915
H -2.305 -1.781 -0.624
H -1.447 0.374 -1.759
H 0.774 0.826 -1.119
H 0.163 -0.784 1.485
H 3.950 0.373 0.610
H 2.868 0.147 -0.784

16
N#CC/C=C\C=N/CCl conformer 3, 5.4 kJ/mol
N -2.162 0.640 -3.744
C -1.821 0.012 -2.836
C -1.359 -0.778 -1.692
C 0.065 -0.438 -1.347
C 0.526 -0.063 -0.146
C -0.288 0.105 1.058
N 0.121 0.427 2.225
C 1.529 0.652 2.418
Cl 1.850 1.086 4.115
H -2.041 -0.615 -0.862
H -1.427 -1.832 -1.967
H 0.766 -0.518 -2.168
H 1.587 0.132 -0.062
H -1.358 -0.053 0.971
H 1.895 1.483 1.819
H 2.117 -0.241 2.217

N#CC/C=C/C=N/Cc1ccccc1

conformer,shape,energy above the lowest (kJ/mol)
1,C2-C3-C4-C5 -1°; C4-C5-C6-N7 179°; C6-N7-C8-C9 121°; N7-C8-C9-C10 49°,0.0
2,C2-C3-C4-C5 -1°; C4-C5-C6-N7 -180°; C6-N7-C8-C9 123°; N7-C8-C9-C10 40°,0.0
3,C2-C3-C4-C5 -3°; C4-C5-C6-N7 178°; C6-N7-C8-C9 118°; N7-C8-C9-C10 47°,0.1
4,C2-C3-C4-C5 125°; C4-C5-C6-N7 -179°; C6-N7-C8-C9 -119°; N7-C8-C9-C10 125°,1.5
5,C2-C3-C4-C5 125°; C4-C5-C6-N7 -179°; C6-N7-C8-C9 121°; N7-C8-C9-C10 -130°,1.7